Calculated electron affinities of radicals (isolated molecules, 298.15 K, ±0.02 eV):

radical,anion,electron affinity (eV)
[NH]C(O)C(=O)OCC(F)(F)F,[NH-]C(O)C(=O)OCC(F)(F)F,2.091
N[C](O)C(=O)OCC(F)(F)F,N[C-](O)C(=O)OCC(F)(F)F,1.186
NC([O])C(=O)OCC(F)(F)F,NC([O-])C(=O)OCC(F)(F)F,2.943